Calculated bonds broken and formed (gas phase, 298.15 K, bond dissociation enthalpies in kJ/mol, ±3 kJ/mol):

CC(Cc1ccccc1)NC(=O)c1ccccc1 + C → CC(C)Cc1ccccc1 + NC(=O)c1ccccc1; broken C-N in CC(Cc1ccccc1)NC(=O)c1ccccc1 404.1, C-H in C 438.0; formed C-C in CC(C)Cc1ccccc1 372.6, N-H in NC(=O)c1ccccc1 461.9; ΔH 842.1 - 834.5 = 7.6 kJ/mol

CC(F)NC(=O)c1ccccc1 + C → CC(C)F + NC(=O)c1ccccc1; broken C-N in CC(F)NC(=O)c1ccccc1 414.0, C-H in C 438.0; formed C-C in CC(C)F 384.7, N-H in NC(=O)c1ccccc1 461.9; ΔH 852.0 - 846.6 = 5.4 kJ/mol